Heats of reaction, computed (gas phase, 298.15 K, ±0.7 kcal/mol)

| reaction | heat of reaction (kcal/mol) |
| --- | --- |
| CC(=O)C(O)c1ccc(C(F)(F)F)cc1 + ClCl → CC(=O)C(O)c1ccc(C(F)(F)F)cc1Cl + Cl | -28.4 |
| CC(=O)C(O)c1ccc(C(F)(F)F)cc1 + O[N+](=O)[O-] → CC(=O)C(O)c1ccc(C(F)(F)F)c([N+](=O)[O-])c1 + O | -21.9 |
| CC(=O)C(O)c1ccc(C(F)(F)F)cc1 + C → CC(=O)C(O)c1ccc(C)cc1 + FC(F)F | 5.0 |
| CC(=O)C(O)c1ccc(C(F)(F)F)cc1 + CN → CN=C(C)C(O)c1ccc(C(F)(F)F)cc1 + O | -2.4 |
| CC(=O)C(O)c1ccc(C(F)(F)F)cc1 + ClCl → CC(=O)C(O)(Cl)c1ccc(C(F)(F)F)cc1 + Cl | -31.4 |
| CC(=O)C(O)c1ccc(C(F)(F)F)cc1 → CC(=O)C(=O)c1ccc(C(F)(F)F)cc1 + [H][H] | 20.3 |
| CC(=O)C(O)c1ccc(C(F)(F)F)cc1 + CO → COC(C)(O)C(O)c1ccc(C(F)(F)F)cc1 | -9.6 |
| CC(=O)C(O)c1ccc(C(F)(F)F)cc1 + C#N → CC(O)(C#N)C(O)c1ccc(C(F)(F)F)cc1 | -10.3 |
| CC(=O)C(O)c1ccc(C)cc1 + ClCl → CC(=O)C(O)c1ccc(C)c(Cl)c1 + Cl | -30.1 |
| CC(=O)C(O)c1ccc(C)cc1 + CN → CN=C(C)C(O)c1ccc(C)cc1 + O | -1.8 |
| CC(=O)C(O)c1ccc(C)cc1 + O[N+](=O)[O-] → CC(=O)C(O)c1ccc(C)cc1[N+](=O)[O-] + O | -28.0 |
| CC(=O)C(O)c1ccc(C)cc1 + NO → CC(=NO)C(O)c1ccc(C)cc1 + O | -9.2 |
| CC(=O)C(O)c1ccc(C)cc1 + CO → COC(C)(O)C(O)c1ccc(C)cc1 | -9.1 |
| CC(=O)C(O)c1ccc(C)cc1 + O → Cc1ccc(C(O)C(C)(O)O)cc1 | -5.7 |
| CC(=O)C(O)c1ccc(C)cc1 → CC(=O)C(=O)c1ccc(C)cc1 + [H][H] | 19.0 |
| CC(=O)C(O)c1ccc(C)cc1 + O[N+](=O)[O-] → CC(=O)C(O)c1ccc(C)c([N+](=O)[O-])c1 + O | -28.6 |
| CC(=O)C(O)c1ccc(N)cc1 + O[N+](=O)[O-] → CC(=O)C(O)c1ccc(N)cc1[N+](=O)[O-] + O | -28.2 |
| CC(=O)C(O)c1ccc(N)cc1 + CO → COC(C)(O)C(O)c1ccc(N)cc1 | -9.0 |
| CC(=O)C(O)c1ccc(N)cc1 + ClCl → Nc1ccc(C(O)C(=O)CCl)cc1 + Cl | -24.0 |
| CC(=O)C(O)c1ccc(N)cc1 + C → CC(=O)CO + Cc1ccc(N)cc1 | 6.2 |
| CC(=O)C(O)c1ccc(N)cc1 + C#N → CC(O)(C#N)C(O)c1ccc(N)cc1 | -10.3 |
| CC(=O)C(O)c1ccc(N)cc1 + ClCl → CC(=O)C(O)(Cl)c1ccc(N)cc1 + Cl | -32.4 |
| CC(=O)C(O)c1ccc(N)cc1 + NO → CC(=NO)C(O)c1ccc(N)cc1 + O | -9.2 |
| CC(=O)C(O)c1ccc(N)cc1 + O → CC(O)(O)C(O)c1ccc(N)cc1 | -5.5 |
| CC(=O)C(O)c1ccccc1 + O[N+](=O)[O-] → CC(=O)C(O)c1ccc([N+](=O)[O-])cc1 + O | -30.1 |
| CC(=O)C(O)c1ccccc1 + C#N → CC(O)(C#N)C(O)c1ccccc1 | -10.7 |
| CC(=O)C(O)c1ccccc1 + ClCl → CC(=O)C(O)c1cccc(Cl)c1 + Cl | -29.3 |
| CC(=O)C(O)c1ccccc1 + C → CC(O)c1ccccc1 + CC=O | 10.2 |
| CC(=O)C(O)c1ccccc1 + O[N+](=O)[O-] → CC(=O)C(O)c1cccc([N+](=O)[O-])c1 + O | -30.2 |
| CC(=O)C(O)c1ccccc1 + NO → CC(=NO)C(O)c1ccccc1 + O | -9.3 |
| CC(=O)C(O)c1ccccc1 → CC(=O)C(=O)c1ccccc1 + [H][H] | 19.5 |
| CC(=O)C(O)c1ccccc1 + C → CC(=O)CO + Cc1ccccc1 | 5.3 |
| CC(=O)C(O)c1ccco1 + ClCl → CC(=O)C(O)(Cl)c1ccco1 + Cl | -31.3 |
| CC(=O)C(O)c1ccco1 + O[N+](=O)[O-] → CC(=O)C(O)c1occc1[N+](=O)[O-] + O | -27.1 |
| CC(=O)C(O)c1ccco1 + NO → CC(=NO)C(O)c1ccco1 + O | -9.0 |
| CC(=O)C(O)c1ccco1 + C#N → CC(O)(C#N)C(O)c1ccco1 | -10.8 |
| CC(=O)C(O)c1ccco1 + C → CC(C)=O + OCc1ccco1 | 6.5 |
| CC(=O)C(O)c1ccco1 + C → CC(O)c1ccco1 + CC=O | 9.4 |
| CC(=O)C(O)c1ccco1 + ClCl → CC(=O)C(O)c1occc1Cl + Cl | -26.4 |
| CC(=O)C(O)c1ccco1 + O → CC(O)(O)C(O)c1ccco1 | -5.9 |
| CC(=O)C(O)c1ccncc1 + ClCl → CC(=O)C(O)c1ccnc(Cl)c1 + Cl | -30.7 |
| CC(=O)C(O)c1ccncc1 → CC(=O)C(=O)c1ccncc1 + [H][H] | 21.1 |
| CC(=O)C(O)c1ccncc1 + CO → COC(C)(O)C(O)c1ccncc1 | -8.4 |
| CC(=O)C(O)c1ccncc1 + O[N+](=O)[O-] → CC(=O)C(O)c1ccnc([N+](=O)[O-])c1 + O | -28.6 |
| CC(=O)C(O)c1ccncc1 + ClCl → CC(=O)C(O)(Cl)c1ccncc1 + Cl | -31.3 |
| CC(=O)C(O)c1ccncc1 + O → CC(O)(O)C(O)c1ccncc1 | -6.1 |
| CC(=O)C(O)c1ccncc1 + ClCl → CC(=O)C(O)c1ccncc1Cl + Cl | -28.8 |
| CC(=O)C(O)c1ccncc1 + C#N → CC(O)(C#N)C(O)c1ccncc1 | -9.7 |